Deprotonation enthalpies, computed (isolated molecules, 298.15 K, ±2 kJ/mol)

**CCN1CCC(S)CC1=O**

ion formed: atom | deprotonation enthalpy (kJ/mol)
CCN1CCC([S-])CC1=O: S | 1440
CCN1CCC(S)[CH-]C1=O: C | 1529

**CN(C)C1CCN(C#N)C(=O)C1**

CN(C)C1[CH-]C(=O)N(C#N)CC1: C | 1474

**CN(C)C1CCN(C(=O)O)C(=O)C1**

CN(C)C1CCN(C(=O)[O-])C(=O)C1: O | 1441